# Computed heats of reaction (gas phase, 298.15 K, machine-learned potential, ±0.8 kcal/mol)

| reaction | type | reaction enthalpy (kcal/mol) | Gibbs energy of reaction (kcal/mol) | log10 K |
| --- | --- | --- | --- | --- |
| O=CC(CO)c1ccncc1[N+](=O)[O-] + water (O) → O=CC(CO)c1ccncc1 + nitric acid (O[N+](=O)[O-]) | reverse of the nitration of the aromatic ring with nitric acid | 23.9 | 22.4 | -16.4 |
| OC(O)C(COC(F)(F)F)c1ccncc1 → O=CC(COC(F)(F)F)c1ccncc1 + water (O) | reverse of the hydration of the carbonyl group | 9.2 | -2.9 | 2.1 |